Calculated conformers (gas phase, atoms numbered as in the SMILES, hydrogens last, machine-learned potential, ±0.004 eV)

**FC(F)(F)O[C@@H]1C[C@H]1/C=C/Oc1ccccc1**

{"conformer": "1", "shape": "F1-C2-O5-C6 177°; C2-O5-C6-C7 155°; C7-C8-C9-C10 -23°; C9-C10-O11-C12 148°; C10-O11-C12-C13 156°", "relative_energy_ev": 0.000}
{"conformer": "2", "shape": "F1-C2-O5-C6 -57°; C2-O5-C6-C7 -85°; C7-C8-C9-C10 -29°; C9-C10-O11-C12 -152°; C10-O11-C12-C13 26°", "relative_energy_ev": 0.012}
{"conformer": "3", "shape": "F1-C2-O5-C6 54°; C2-O5-C6-C7 152°; C7-C8-C9-C10 103°; C9-C10-O11-C12 -154°; C10-O11-C12-C13 29°", "relative_energy_ev": 0.013}
{"conformer": "4", "shape": "F1-C2-O5-C6 -65°; C2-O5-C6-C7 154°; C7-C8-C9-C10 111°; C9-C10-O11-C12 154°; C10-O11-C12-C13 -27°", "relative_energy_ev": 0.019}

**FC(F)(F)O[C@@H]1C[C@@H]1/C=C/c1ccco1**

{"conformer": "1", "shape": "F1-C2-O5-C6 -59°; C2-O5-C6-C7 165°; C7-C8-C9-C10 146°; C9-C10-C11-C12 -179°", "relative_energy_ev": 0.000}
{"conformer": "2", "shape": "F1-C2-O5-C6 -179°; C2-O5-C6-C7 164°; C7-C8-C9-C10 20°; C9-C10-C11-C12 180°", "relative_energy_ev": 0.047}
{"conformer": "3", "shape": "F1-C2-O5-C6 -55°; C2-O5-C6-C7 -83°; C7-C8-C9-C10 26°; C9-C10-C11-C12 -179°", "relative_energy_ev": 0.059}

**FC(F)(F)O[C@@H]1C[C@H]1/C=C/c1ccco1**

{"conformer": "1", "shape": "F1-C2-O5-C6 57°; C2-O5-C6-C7 154°; C7-C8-C9-C10 -17°; C9-C10-C11-C12 180°", "relative_energy_ev": 0.000}
{"conformer": "2", "shape": "F1-C2-O5-C6 -176°; C2-O5-C6-C7 -84°; C7-C8-C9-C10 -20°; C9-C10-C11-C12 179°", "relative_energy_ev": 0.015}
{"conformer": "3", "shape": "F1-C2-O5-C6 -65°; C2-O5-C6-C7 153°; C7-C8-C9-C10 101°; C9-C10-C11-C12 -178°", "relative_energy_ev": 0.025}
{"conformer": "4", "shape": "F1-C2-O5-C6 -175°; C2-O5-C6-C7 -84°; C7-C8-C9-C10 95°; C9-C10-C11-C12 -180°", "relative_energy_ev": 0.039}
{"conformer": "5", "shape": "F1-C2-O5-C6 63°; C2-O5-C6-C7 -86°; C7-C8-C9-C10 -147°; C9-C10-C11-C12 -9°", "relative_energy_ev": 0.059}

**FC(F)(F)O[C@@H]1C[C@H]1/C=C\c1ccco1**

{"conformer": "1", "shape": "F1-C2-O5-C6 55°; C2-O5-C6-C7 153°; C7-C8-C9-C10 -148°; C9-C10-C11-C12 180°", "relative_energy_ev": 0.000}
{"conformer": "2", "shape": "F1-C2-O5-C6 65°; C2-O5-C6-C7 -86°; C7-C8-C9-C10 -144°; C9-C10-C11-C12 -178°", "relative_energy_ev": 0.016}
{"conformer": "3", "shape": "F1-C2-O5-C6 -56°; C2-O5-C6-C7 -86°; C7-C8-C9-C10 135°; C9-C10-C11-C12 9°", "relative_energy_ev": 0.034}
{"conformer": "4", "shape": "F1-C2-O5-C6 178°; C2-O5-C6-C7 156°; C7-C8-C9-C10 -67°; C9-C10-C11-C12 -9°", "relative_energy_ev": 0.061}
{"conformer": "5", "shape": "F1-C2-O5-C6 -178°; C2-O5-C6-C7 -86°; C7-C8-C9-C10 151°; C9-C10-C11-C12 -178°", "relative_energy_ev": 0.063}

**FC(F)(F)O/C=C\[C@@H]1C[C@H]1c1ccco1**

{"conformer": "1", "shape": "F1-C2-O5-C6 -60°; C2-O5-C6-C7 166°; C6-C7-C8-C9 -151°; C9-C10-C11-C12 90°", "relative_energy_ev": 0.000}
{"conformer": "2", "shape": "F1-C2-O5-C6 -61°; C2-O5-C6-C7 -177°; C6-C7-C8-C9 32°; C9-C10-C11-C12 -149°", "relative_energy_ev": 0.035}
{"conformer": "3", "shape": "F1-C2-O5-C6 -180°; C2-O5-C6-C7 176°; C6-C7-C8-C9 -40°; C9-C10-C11-C12 -148°", "relative_energy_ev": 0.046}
{"conformer": "4", "shape": "F1-C2-O5-C6 -180°; C2-O5-C6-C7 -178°; C6-C7-C8-C9 -43°; C9-C10-C11-C12 -20°", "relative_energy_ev": 0.065}
{"conformer": "5", "shape": "F1-C2-O5-C6 -62°; C2-O5-C6-C7 -178°; C6-C7-C8-C9 141°; C9-C10-C11-C12 -16°", "relative_energy_ev": 0.083}

**FC(F)[C@@H]1C[C@H]1/C=C/Br**

{"conformer": "1", "shape": "F1-C2-C4-C5 33°; C5-C6-C7-C8 -25°", "relative_energy_ev": 0.000}
{"conformer": "2", "shape": "F1-C2-C4-C5 -83°; C5-C6-C7-C8 94°", "relative_energy_ev": 0.015}
{"conformer": "3", "shape": "F1-C2-C4-C5 35°; C5-C6-C7-C8 30°", "relative_energy_ev": 0.051}